Enthalpies of homolysis of CN=C(CC1CO1)C(F)F (computed, isolated molecules, 298.15 K, machine-learned potential, ±2 kJ/mol)

bond	radicals formed	enthalpy of homolysis (kJ/mol)
C-N	[CH3] (methyl radical) + [N]=C(CC1CO1)C(F)F	319
C-C	[CH2]C(=NC)C(F)F + [CH]1CO1	358
C-H	[CH2]N=C(CC1CO1)C(F)F + [H] (hydrogen atom)	364
C-C	CN=[C]C(F)F + [CH2]C1CO1	367
C-H	CN=C([CH]C1CO1)C(F)F + [H] (hydrogen atom)	370
C-C	CN=[C]CC1CO1 + F[CH]F	374
C-H	CN=C(CC1CO1)[C](F)F + [H] (hydrogen atom)	400
C-H	CN=C(C[C]1CO1)C(F)F + [H] (hydrogen atom)	431
C-H	CN=C(CC1[CH]O1)C(F)F + [H] (hydrogen atom)	435
C-F	CN=C([CH]F)CC1CO1 + [F] (fluorine atom)	457